Heats of reaction, computed (isolated molecules, 298.15 K, machine-learned potential, ±0.03 eV)

reaction: type; heat of reaction (eV); ΔG (eV)
O=C(CS)OC(=O)CCCO = C=CCC(=O)OC(=O)CS + O: loss of water; 0.468; -0.047
O=C(CS)OC(=O)CCCO = O=CCCC(=O)OC(=O)CS + [H][H]: loss of hydrogen from the alcohol; 0.787; 0.369
O=C(CS)OC(=O)CCCO + ClCl = O=C(CS)OC(=O)CC(Cl)CO + Cl: chlorination of a saturated carbon; -1.257; -1.247
O=C(CS)OC(=O)CCCO + C = CCS + O=COC(=O)CCCO: exchange of groups with methane; 0.241; 0.118
O=C(CS)OC(=O)CCCO + C = CCCCO + O=COC(=O)CS: exchange of groups with methane; 0.426; 0.260
O=C(CS)OC(=O)CCCO + ClCl = O=C(CS)OC(=O)CCC(O)Cl + Cl: chlorination of a saturated carbon; -1.435; -1.400
O=C(CS)OC(=O)CCCO + O = O=C(O)CCCO + O=C(O)CS: hydrolysis of the C(=O)-O bond; -0.423; -0.507